Calculated enthalpies of isomers (gas phase, 298.15 K):

**C12H12BrNO3 (±0.7 kcal/mol)**

isomer	enthalpy above the lowest of these (kcal/mol)
CC(=O)[C@@H]1NC[C@]1(C=O)Oc1ccccc1Br	0.0
C=C[C@@H](OC/C=C\Br)c1ccc([N+](=O)[O-])cc1	59.6

**C13H11N5O5S (±1 kcal/mol)**

isomer	enthalpy above the lowest of these (kcal/mol)
CC(=O)c1ncc2cc[nH]c2c1C(=O)Oc1nc(S(N)(=O)=O)c[nH]1	0.0
C[C@@H](C(=O)Nc1ccccn1)C(=O)[C@@H](C(=O)c1ncns1)[N+](=O)[O-]	64.3
C=Cc1cc(S(N)(=O)=O)c(OC#N)c(C(=O)Nc2conn2)c1C	83.9

**C8H6N2O2 (±0.2 kcal/mol)**

isomer	enthalpy above the lowest of these (kcal/mol)
C#C[C@@H]1C(=O)NC(=O)[C@H]1CC#N	0.0
C#C[C@@H]1C(=O)NC(=O)[C@@H]1CC#N	0.8

**C19H29N2O2P (±1 kcal/mol)**

isomer	enthalpy above the lowest of these (kcal/mol)
CC(=O)c1cccc(NC(=O)N[C@H]2CCC[C@@H](P(C)C)CCC2)c1	0.0
CC(=O)[C@@]1(P(C)C)CCN[C@](O)(Cc2nccc3c2CCCC3)C1	3.6

**C12H21N5O2 (±0.3 kcal/mol)**

isomer	enthalpy above the lowest of these (kcal/mol)
CC(=O)[C@@]1(CC[C@H](C)n2cnnn2)C[C@@H]1COCN	0.0
CC(=O)[C@@]1(CC[C@@H](C)n2cnnn2)C[C@@H]1COCN	2.0
CC(=O)[C@@]1(CC[C@H](C)n2cnnn2)C[C@H]1COCN	3.7
CC(=O)[C@@]1(CC[C@@H](C)n2cnnn2)C[C@H]1COCN	4.3

**C15H13Br (±0.3 kcal/mol)**

isomer	enthalpy above the lowest of these (kcal/mol)
Cc1ccc(/C=C/c2cccc(Br)c2)cc1	0.0
Cc1ccc(/C=C\c2cccc(Br)c2)cc1	2.8

**C13H17NO (±0.2 kcal/mol)**

isomer	enthalpy above the lowest of these (kcal/mol)
C=C[C@@H](N)OC/C=C/Cc1ccccc1	0.0
C=C[C@@H](N)OC/C=C\Cc1ccccc1	0.7

**C12H22 (±0.2 kcal/mol)**

isomer	enthalpy above the lowest of these (kcal/mol)
C=C[C@@H]1CCCC[C@@H]1C(C)(C)C	0.0
C=C[C@@H]1CCCC[C@H]1C(C)(C)C	0.3